Computed enthalpies of isomers (gas phase, 298.15 K)

C7H5Cl2F (±0.5 kcal/mol):

isomer                   relative enthalpy (kcal/mol)
Fc1ccc(C(Cl)Cl)cc1       2.2
F[C@@H](Cl)c1ccc(Cl)cc1  0.0

C6H8O2S (±0.4 kcal/mol):

isomer                relative enthalpy (kcal/mol)
CS[C@@H]1C=C1OC(C)=O  44.6
C=CC1=CCCS1(=O)=O     16.8
O=CCC(=O)/C=C/CS      9.5
C=CCS/C=C/C(=O)O      0.0

C9H13F3O2 (±0.2 kcal/mol):

isomer                        relative enthalpy (kcal/mol)
CC(C)(C)/C=C\C(=O)OCC(F)(F)F  5.4
CC(C)(C)/C=C/C(=O)OCC(F)(F)F  0.0

C9H13NO3 (±0.2 kcal/mol):

isomer                  relative enthalpy (kcal/mol)
CC#CC/N=C(/COC(C)=O)OC  5.6
CC#CC/N=C(\COC(C)=O)OC  0.0

C5H5Cl2NO2 (±0.5 kcal/mol):

isomer                          relative enthalpy (kcal/mol)
O[C@@H](Cl)Cc1nc(Cl)co1         29.2
O=C1NC(=O)[C@@H](CCl)[C@@H]1Cl  0.0

C11H22O2Si (±0.6 kcal/mol):

isomer                                   relative enthalpy (kcal/mol)
C=C[C@@H](OC/C=C/COC)[Si](C)(C)C         67.5
CC(C)(C)[C@@H](O)/C=C/C(=O)[Si](C)(C)C   29.3
CC(C)(C)C(=O)/C=C/[C@@H](O)[Si](C)(C)C   24.5
CC(C)(C)CC(=O)/C=C(\O)[Si](C)(C)C        9.8
CC(C)(C)[C@@H]1C(=O)OC[C@H]1[Si](C)(C)C  0.0